**Effects of one substituent, calculated (isolated molecules, 298.15 K, machine-learned potential, ±2 kJ/mol)**

**Bond dissociation enthalpy**

{"substituent": "acetamido", "molecule": "C=C(C)CC(NC(C)=O)OC(C)=O", "product": "C=C(C)CC(NC(C)=O)O[C]=O + [CH3]", "bond_dissociation_enthalpy_kj_per_mol": 390}
{"substituent": "aminomethyl", "molecule": "C=C(C)CC(CN)OC(C)=O", "product": "C=C(C)CC(CN)O[C]=O + [CH3]", "bond_dissociation_enthalpy_kj_per_mol": 393}
{"substituent": "4-methoxyphenyl", "molecule": "C=C(C)CC(OC(C)=O)c1ccc(OC)cc1", "product": "C=C(C)CC(O[C]=O)c1ccc(OC)cc1 + [CH3]", "bond_dissociation_enthalpy_kj_per_mol": 394}
{"substituent": "isopropyl", "molecule": "C=C(C)CC(OC(C)=O)C(C)C", "product": "C=C(C)CC(O[C]=O)C(C)C + [CH3]", "bond_dissociation_enthalpy_kj_per_mol": 394}
{"substituent": "2-furyl", "molecule": "C=C(C)CC(OC(C)=O)c1ccco1", "product": "C=C(C)CC(O[C]=O)c1ccco1 + [CH3]", "bond_dissociation_enthalpy_kj_per_mol": 395}
{"substituent": "methyl", "molecule": "C=C(C)CC(C)OC(C)=O", "product": "C=C(C)CC(C)O[C]=O + [CH3]", "bond_dissociation_enthalpy_kj_per_mol": 395}
{"substituent": "H", "molecule": "C=C(C)CCOC(C)=O", "product": "C=C(C)CCO[C]=O + [CH3]", "bond_dissociation_enthalpy_kj_per_mol": 395}

{"substituent": "phenyl", "molecule": "O=C(Cc1ccccc1)c1cccc(C2CC2)c1", "product": "O=C(Cc1ccccc1)c1[c]c(C2CC2)ccc1 + [H]", "bond_dissociation_enthalpy_kj_per_mol": 461}
{"substituent": "bromo", "molecule": "O=C(CBr)c1cccc(C2CC2)c1", "product": "O=C(CBr)c1[c]c(C2CC2)ccc1 + [H]", "bond_dissociation_enthalpy_kj_per_mol": 461}
{"substituent": "methylsulfonyl", "molecule": "CS(=O)(=O)CC(=O)c1cccc(C2CC2)c1", "product": "CS(=O)(=O)CC(=O)c1[c]c(C2CC2)ccc1 + [H]", "bond_dissociation_enthalpy_kj_per_mol": 464}
{"substituent": "isopropyl", "molecule": "CC(C)CC(=O)c1cccc(C2CC2)c1", "product": "CC(C)CC(=O)c1[c]c(C2CC2)ccc1 + [H]", "bond_dissociation_enthalpy_kj_per_mol": 464}
{"substituent": "methoxy", "molecule": "COCC(=O)c1cccc(C2CC2)c1", "product": "COCC(=O)c1[c]c(C2CC2)ccc1 + [H]", "bond_dissociation_enthalpy_kj_per_mol": 464}
{"substituent": "ethynyl", "molecule": "C#CCC(=O)c1cccc(C2CC2)c1", "product": "C#CCC(=O)c1[c]c(C2CC2)ccc1 + [H]", "bond_dissociation_enthalpy_kj_per_mol": 465}
{"substituent": "nitro", "molecule": "O=C(C[N+](=O)[O-])c1cccc(C2CC2)c1", "product": "O=C(C[N+](=O)[O-])c1[c]c(C2CC2)ccc1 + [H]", "bond_dissociation_enthalpy_kj_per_mol": 465}
{"substituent": "mercapto", "molecule": "O=C(CS)c1cccc(C2CC2)c1", "product": "O=C(CS)c1[c]c(C2CC2)ccc1 + [H]", "bond_dissociation_enthalpy_kj_per_mol": 465}
{"substituent": "fluoro", "molecule": "O=C(CF)c1cccc(C2CC2)c1", "product": "O=C(CF)c1[c]c(C2CC2)ccc1 + [H]", "bond_dissociation_enthalpy_kj_per_mol": 465}
{"substituent": "hydroxy", "molecule": "O=C(CO)c1cccc(C2CC2)c1", "product": "O=C(CO)c1[c]c(C2CC2)ccc1 + [H]", "bond_dissociation_enthalpy_kj_per_mol": 467}
{"substituent": "aminomethyl", "molecule": "NCCC(=O)c1cccc(C2CC2)c1", "product": "NCCC(=O)c1[c]c(C2CC2)ccc1 + [H]", "bond_dissociation_enthalpy_kj_per_mol": 469}
{"substituent": "H", "molecule": "CC(=O)c1cccc(C2CC2)c1", "product": "CC(=O)c1[c]c(C2CC2)ccc1 + [H]", "bond_dissociation_enthalpy_kj_per_mol": 470}

**Proton affinity**

{"substituent": "cyano", "molecule": "CSN1CCN(C#N)CC1", "product": "CS[NH+]1CCN(C#N)CC1", "proton_affinity_kj_per_mol": 876}
{"substituent": "nitro", "molecule": "CSN1CCN([N+](=O)[O-])CC1", "product": "CS[NH+]1CCN([N+](=O)[O-])CC1", "proton_affinity_kj_per_mol": 880}
{"substituent": "trifluoromethyl", "molecule": "CSN1CCN(C(F)(F)F)CC1", "product": "CS[NH+]1CCN(C(F)(F)F)CC1", "proton_affinity_kj_per_mol": 891}
{"substituent": "carboxy", "molecule": "CSN1CCN(C(=O)O)CC1", "product": "CS[NH+]1CCN(C(=O)O)CC1", "proton_affinity_kj_per_mol": 903}
{"substituent": "acetyl", "molecule": "CSN1CCN(C(C)=O)CC1", "product": "CS[NH+]1CCN(C(C)=O)CC1", "proton_affinity_kj_per_mol": 905}
{"substituent": "mercapto", "molecule": "CSN1CCN(S)CC1", "product": "CS[NH+]1CCN(S)CC1", "proton_affinity_kj_per_mol": 911}
{"substituent": "acetoxy", "molecule": "CSN1CCN(OC(C)=O)CC1", "product": "CS[NH+]1CCN(OC(C)=O)CC1", "proton_affinity_kj_per_mol": 916}
{"substituent": "methylthio", "molecule": "CSN1CCN(SC)CC1", "product": "CSN1CC[NH+](SC)CC1", "proton_affinity_kj_per_mol": 917}
{"substituent": "hydroxy", "molecule": "CSN1CCN(O)CC1", "product": "CS[NH+]1CCN(O)CC1", "proton_affinity_kj_per_mol": 919}
{"substituent": "carbamoyl", "molecule": "CSN1CCN(C(N)=O)CC1", "product": "CS[NH+]1CCN(C(N)=O)CC1", "proton_affinity_kj_per_mol": 921}
{"substituent": "cyclopropyl", "molecule": "CSN1CCN(C2CC2)CC1", "product": "CS[NH+]1CCN(C2CC2)CC1", "proton_affinity_kj_per_mol": 931}
{"substituent": "acetamido", "molecule": "CSN1CCN(NC(C)=O)CC1", "product": "CS[NH+]1CCN(NC(C)=O)CC1", "proton_affinity_kj_per_mol": 953}